## Reaction enthalpies from bond strengths (computed, gas phase, 298.15 K, bond dissociation enthalpies in kcal/mol, machine-learned potential, ±0.6 kcal/mol)

CC(C)(C)c1ccncc1C1CC1 + OO -> CC(C)(C)O + Oc1ccncc1C1CC1: ΔH -67.1 kcal/mol
  broken: C-C in CC(C)(C)c1ccncc1C1CC1 91.8, O-O in OO 50.1
  formed: C-O in CC(C)(C)O 96.1, C-O in Oc1ccncc1C1CC1 112.9